**Isomers of C6H8FNO2, computed (gas phase, 298.15 K, ±1.9 kJ/mol)**

isomer: relative enthalpy (kJ/mol)
CC(=O)[C@H]1C(=O)N[C@@H]1CF: 0
CC(=O)N/C=C\[C@H](F)C=O: 7
NC(=O)[C@H](C=O)/C=C/CF: 14
COC(=O)/C=C/C=N/CF: 49
O=[N+]([O-])[C@H]1C[C@@H]1/C=C/CF: 367